# Bond lengths and angles of CSc1c(S(N)(=O)=O)cc2nnoc2c1S(N)(=O)=O (calculated, isolated molecules, atoms numbered as in the SMILES, hydrogens last)

| bond | length (Å) |
| --- | --- |
| C1-S2 | 1.809 |
| S2-C3 | 1.781 |
| C3:C4 | 1.420 |
| C4-S5 | 1.789 |
| S5-N6 | 1.622 |
| S5=O7 | 1.423 |
| S5=O8 | 1.424 |
| C4:C9 | 1.385 |
| C9:C10 | 1.385 |
| C10:N11 | 1.388 |
| N11:N12 | 1.240 |
| N12:O13 | 1.467 |
| O13:C14 | 1.331 |
| C14:C15 | 1.401 |
| C15-S16 | 1.784 |
| S16-N17 | 1.630 |
| S16=O18 | 1.422 |
| S16=O19 | 1.425 |
| C15:C3 | 1.401 |
| C14:C10 | 1.388 |
| C1-H20 | 1.084 |
| C1-H21 | 1.088 |
| C1-H22 | 1.085 |
| N6-H23 | 1.012 |
| N6-H24 | 1.009 |
| C9-H25 | 1.079 |
| N17-H26 | 1.010 |
| N17-H27 | 1.009 |

| angle | value (degrees) |
| --- | --- |
| C1-S2-C3 | 101.0 |
| S2-C3-C4 | 120.3 |
| S2-C3-C15 | 119.3 |
| C4-C3-C15 | 120.3 |
| C3-C4-S5 | 123.1 |
| C3-C4-C9 | 121.9 |
| S5-C4-C9 | 115.0 |
| C4-S5-N6 | 107.9 |
| C4-S5-O7 | 107.6 |
| C4-S5-O8 | 105.7 |
| N6-S5-O7 | 107.3 |
| N6-S5-O8 | 106.2 |
| O7-S5-O8 | 121.6 |
| C4-C9-C10 | 116.7 |